Computed geometry (gas phase, Å, at the energy minimum)

27
C8H17NS
H 0.440 -3.556 1.956
H 1.420 2.702 -0.064
C 1.031 0.730 0.663
S -0.797 -1.505 2.260
N 0.773 -0.607 0.138
C -1.555 0.229 -1.423
H -2.574 0.363 -1.792
H -0.544 -2.159 -0.026
H 0.974 0.612 -2.231
H -2.561 -0.962 0.066
H -1.840 0.492 0.697
C 0.546 -2.662 2.568
C -0.498 -1.185 0.465
H 2.544 1.499 -0.662
C 0.693 1.542 -1.735
H 0.113 1.107 1.113
C -1.674 -0.331 -0.003
H -1.233 2.026 -2.509
H -1.127 2.251 -0.785
H 1.766 0.708 1.471
C -0.835 1.577 -1.597
H 0.494 -2.944 3.617
H 1.002 2.354 -2.396
C 1.489 1.677 -0.439
H 1.515 -2.199 2.386
H -1.088 -0.514 -2.075
H 1.527 -1.245 0.335
SMILES: CS[C@H]1CCCCCCN1

32
C10H14N6OS
C 2.748 1.171 -0.264
C -2.436 -2.046 -0.916
N 2.662 -0.053 1.827
N 4.546 1.037 1.385
H 5.474 0.426 3.182
C -1.909 0.761 -1.499
H -0.580 -1.854 0.189
C 0.304 0.309 -0.677
H -1.180 0.207 3.335
H -2.380 -0.451 -3.196
H -0.483 0.901 1.859
H -1.367 1.484 -2.104
N 3.331 1.941 -1.116
N 3.475 -0.263 2.828
C -2.901 -0.032 -2.333
C -3.523 -1.156 -1.512
S -2.251 -0.700 1.447
H -0.020 -0.732 2.374
H -2.869 -2.823 -0.286
O 4.577 2.439 -0.862
C 4.610 0.404 2.544
C -0.835 -0.013 2.327
H -1.882 -2.533 -1.721
C 1.436 0.706 -0.510
C -1.434 -1.240 -0.095
H -3.671 0.643 -2.706
N 3.317 0.727 0.973
N -0.919 -0.151 -0.918
H -2.427 1.295 -0.696
H -4.186 -1.756 -2.135
H 4.903 2.082 -0.014
H -4.130 -0.731 -0.710
SMILES: CS[C@H]1CCCCN1C#C/C(=N/O)n1ncnn1

32
C10H14N6OS
H 2.070 1.050 1.580
N -4.832 0.451 1.138
C -5.430 -0.101 0.096
N -4.569 -0.445 -0.888
H -0.301 1.574 -1.628
H -2.004 2.715 3.809
N -3.567 0.432 0.742
O -1.643 2.141 3.130
H 4.457 -1.913 -0.417
N -3.384 -0.099 -0.463
C 3.469 -0.389 0.751
H 3.313 -1.058 1.600
H 2.142 -2.685 -0.051
C 3.634 -1.207 -0.525
C -0.099 0.189 0.706
C -0.294 0.824 -2.415
H 2.440 -2.514 -1.782
H 0.216 -1.589 -0.988
C 2.279 0.549 0.638
H -6.490 -0.265 0.047
H 4.366 0.197 0.951
H -0.404 1.317 -3.378
C -2.476 0.937 1.503
C 2.348 -1.964 -0.846
H -1.120 0.132 -2.266
C -1.196 0.510 1.114
H 3.886 -0.543 -1.354
N -2.791 1.739 2.454
H 2.465 1.308 -0.128
C 1.148 -1.027 -0.937
N 1.083 -0.218 0.278
S 1.282 -0.050 -2.471
SMILES: CS[C@H]1CCCCN1C#C/C(=N\O)n1ncnn1

23
C7H14S2
C 0.027 -0.966 0.223
H 0.709 0.097 -1.538
C -0.458 1.519 0.687
H -2.580 -2.121 -0.734
C -1.022 0.113 0.489
H 3.220 1.661 0.872
H 1.391 -1.495 -1.346
H 2.068 2.098 -0.381
H -3.973 -1.235 -1.365
C 1.112 -0.597 -0.794
S -2.231 0.271 -0.864
H -3.651 -1.229 0.376
H -0.495 -1.866 -0.105
H 3.174 -0.010 -0.922
C 2.276 1.373 0.409
C -3.191 -1.230 -0.610
H -1.587 -0.165 1.381
C 2.385 -0.032 -0.165
H 2.721 -0.712 0.621
H -0.222 1.978 -0.275
H -1.209 2.147 1.163
H 0.501 -1.216 1.174
S 1.033 1.616 1.702
SMILES: CS[C@H]1CCCCSC1